**Conformers, computed (gas phase, atoms numbered as in the SMILES, hydrogens last, machine-learned potential, ±0.4 kJ/mol)**

COC(=O)c1nnc(OC(F)(F)F)cc1N:

{"conformer": "1", "shape": "C1-O2-C3-O4 0°; O2-C3-C5-N6 2°; N7-C8-O9-C10 0°; C8-O9-C10-F11 62°; C14-C15-N16-H21 177°; hydrogen bond N16-H···O4 1.92 Å", "delta_e_kj_per_mol": 0.0}
{"conformer": "2", "shape": "C1-O2-C3-O4 0°; O2-C3-C5-N6 0°; N7-C8-O9-C10 -179°; C8-O9-C10-F11 179°; C14-C15-N16-H21 1°; hydrogen bond N16-H···O4 1.92 Å", "delta_e_kj_per_mol": 5.7}
{"conformer": "3", "shape": "C1-O2-C3-O4 1°; O2-C3-C5-N6 158°; N7-C8-O9-C10 -1°; C8-O9-C10-F11 62°; C14-C15-N16-H21 -14°", "delta_e_kj_per_mol": 20.4}

COC(=O)C1CCN(NC(C)=O)CC1:

{"conformer": "1", "shape": "C1-O2-C3-O4 1°; O2-C3-C5-C6 -166°; C7-N8-N9-C10 -102°; N8-N9-C10-C11 -13°; C3 on C5 equatorial; N9 on N8 equatorial", "delta_e_kj_per_mol": 0.0}
{"conformer": "2", "shape": "C1-O2-C3-O4 0°; O2-C3-C5-C6 -65°; C7-N8-N9-C10 -117°; N8-N9-C10-C11 -1°; C3 on C5 equatorial; N9 on N8 equatorial", "delta_e_kj_per_mol": 0.3}
{"conformer": "3", "shape": "C1-O2-C3-O4 1°; O2-C3-C5-C6 67°; C7-N8-N9-C10 -65°; N8-N9-C10-C11 -177°; C3 on C5 equatorial; N9 on N8 equatorial", "delta_e_kj_per_mol": 1.3}
{"conformer": "4", "shape": "C1-O2-C3-O4 0°; O2-C3-C5-C6 -66°; C7-N8-N9-C10 -81°; N8-N9-C10-C11 175°; C3 on C5 equatorial; N9 on N8 equatorial", "delta_e_kj_per_mol": 10.1}
{"conformer": "5", "shape": "C1-O2-C3-O4 0°; O2-C3-C5-C6 -62°; C7-N8-N9-C10 -117°; N8-N9-C10-C11 -1°; C3 on C5 equatorial; N9 on N8 axial", "delta_e_kj_per_mol": 11.4}

O[C@H]1CN(C2CC2)CCO1:

{"conformer": "1", "shape": "H11-O1-C2-C3 -34°; C3-N4-C5-C6 85°; O1 on C2 axial; C5 on N4 equatorial; hydrogen bond O1-H···N4 2.27 Å", "delta_e_kj_per_mol": 0.0}
{"conformer": "2", "shape": "H11-O1-C2-C3 -173°; C3-N4-C5-C6 -84°; O1 on C2 equatorial; C5 on N4 equatorial", "delta_e_kj_per_mol": 5.7}
{"conformer": "3", "shape": "H11-O1-C2-C3 -67°; C3-N4-C5-C6 -84°; O1 on C2 equatorial; C5 on N4 equatorial", "delta_e_kj_per_mol": 6.9}
{"conformer": "4", "shape": "H11-O1-C2-C3 179°; C3-N4-C5-C6 -83°; O1 on C2 axial; C5 on N4 axial", "delta_e_kj_per_mol": 13.8}
{"conformer": "5", "shape": "H11-O1-C2-C3 -34°; C3-N4-C5-C6 -50°; O1 on C2 axial; C5 on N4 equatorial; hydrogen bond O1-H···N4 2.25 Å", "delta_e_kj_per_mol": 16.7}